Electron affinities of radicals, calculated (gas phase, 298.15 K, machine-learned potential, ±0.6 kcal/mol):

radical,anion,electron affinity (kcal/mol)
[CH2]C(=O)NCCCCCS(C)(=O)=O,[CH2-]C(=O)NCCCCCS(C)(=O)=O,41.5
CC(=O)[N]CCCCCS(C)(=O)=O,CC(=O)[N-]CCCCCS(C)(=O)=O,74.8
CC(=O)NCCCC[CH]S(C)(=O)=O,CC(=O)NCCCC[CH-]S(C)(=O)=O,53.6
[CH2]S(=O)(=O)CCCCCNC(C)=O,[CH2-]S(=O)(=O)CCCCCNC(C)=O,60.7
[CH2]C(=O)C(O)C(=O)OCC(F)(F)F,[CH2-]C(=O)C(O)C(=O)OCC(F)(F)F,64.5
CC(=O)C([O])C(=O)OCC(F)(F)F,CC(=O)C([O-])C(=O)OCC(F)(F)F,68.2
[O]CCC1CCC(C(F)(F)F)C1,[O-]CCC1CCC(C(F)(F)F)C1,48.6
[NH]C(=O)CCCCCC=O,[NH-]C(=O)CCCCCC=O,70.4
NC(=O)[CH]CCCCC=O,NC(=O)[CH-]CCCCC=O,44.3
NC(=O)CCCC[CH]C=O,NC(=O)CCCC[CH-]C=O,58.6